**Computed bond lengths and angles of N#CCC(=N)OCO (isolated molecules, atoms numbered as in the SMILES, hydrogens last)**

bond: length (Å)
N1#C2: 1.155
C2-C3: 1.457
C3-C4: 1.512
C4=N5: 1.267
C4-O6: 1.339
O6-C7: 1.442
C7-O8: 1.375

angle: value (degrees)
N1-C2-C3: 177.8
C2-C3-C4: 112.3
C3-C4-N5: 128.6
C3-C4-O6: 109.0
N5-C4-O6: 122.4
C4-O6-C7: 114.5
O6-C7-O8: 112.5